# Geometry and vibrations, calculated (gas phase, Å, at the energy minimum)

## C=CC/C=C/[C@H]([SiH3])OC=C, C8H14OSi

24
C=CC/C=C/[C@H]([SiH3])OC=C C8H14OSi
Si 0.37 -3.35 -0.15
C 1.89 1.36 -0.64
H 0.73 -3.25 -1.58
C 0.73 -0.62 0.34
H 1.49 -0.68 1.12
H 2.65 1.15 0.11
C 0.81 0.33 -0.59
H 1.57 -3.65 0.65
H -0.68 -1.77 1.44
H 2.14 3.55 -0.62
H -0.11 4.16 0.01
C 0.16 3.12 -0.11
H -0.61 2.37 0.07
C -2.33 0.23 1.07
O -1.44 -1.43 -0.45
C -0.33 -1.68 0.41
C -2.36 -0.53 -0.03
H -1.50 0.24 1.76
C 1.40 2.77 -0.45
H 2.40 1.31 -1.61
H 0.04 0.39 -1.35
H -3.19 -0.50 -0.72
H -0.64 -4.41 0.05
H -3.17 0.88 1.26

Harmonic vibrations (cm^-1): 39, 70, 88, 98, 127, 148, 167, 180, 232, 254, 300, 346, 367, 520, 557, 568, 594, 640, 693, 712, 782, 834, 853, 895, 925, 934, 937, 950, 958, 963, 987, 997, 1002, 1026, 1057, 1087, 1134, 1204, 1212, 1233, 1308, 1325, 1327, 1345, 1356, 1374, 1440, 1454, 1477, 1676, 1690, 1722, 2252, 2263, 2275, 3000, 3015, 3052, 3136, 3142, 3153, 3160, 3176, 3204, 3237, 3272
Zero-point energy: 122.2 kcal/mol
Entropy at 298.15 K (vibrations below 60 cm^-1 counted as 60): 463.4 J/(mol K)
Rotational constants (GHz): 1.573, 0.676, 0.507

## C=CC/C=C\[C@H]([SiH3])OC=C, C8H14OSi

24
C=CC/C=C\[C@H]([SiH3])OC=C C8H14OSi
H 1.26 -1.65 -1.15
C 0.43 2.23 2.14
C 1.04 1.05 2.24
H 0.62 1.53 -0.85
C 0.53 1.63 -1.92
H -0.66 -0.11 1.71
C 0.39 -0.27 1.95
H -2.08 -2.38 0.73
C -0.70 -0.72 -0.93
O -0.66 -0.43 -2.33
Si -1.93 -2.13 -0.71
C 1.11 -0.97 0.83
C 0.65 -1.13 -0.42
H 2.10 -1.36 1.06
H 0.94 3.16 2.35
H -1.40 -3.34 -1.37
H 0.42 -0.90 2.84
H -1.06 0.17 -0.39
H -0.61 2.29 1.85
C -0.06 0.73 -2.70
H 0.95 2.51 -2.39
H 2.09 1.02 2.53
H -3.24 -1.77 -1.30
H -0.11 0.84 -3.77

Harmonic vibrations (cm^-1): 12, 42, 81, 93, 133, 144, 159, 179, 254, 267, 303, 380, 417, 475, 543, 596, 624, 635, 657, 711, 722, 838, 850, 922, 932, 934, 945, 950, 957, 965, 989, 992, 997, 1018, 1034, 1065, 1150, 1204, 1224, 1244, 1268, 1303, 1325, 1331, 1354, 1426, 1445, 1459, 1491, 1675, 1691, 1700, 2252, 2262, 2271, 3019, 3034, 3096, 3140, 3147, 3152, 3168, 3175, 3204, 3236, 3271
Zero-point energy: 122.3 kcal/mol
Entropy at 298.15 K (vibrations below 60 cm^-1 counted as 60): 463.9 J/(mol K)
Rotational constants (GHz): 1.302, 0.776, 0.573

## C=CO[C@H](Br)/C=C/CC#N, C7H8BrNO

18
C=CO[C@H](Br)/C=C/CC#N C7H8BrNO
H -0.30 0.74 3.29
H -2.99 -0.30 2.17
Br 0.08 2.45 0.96
C -0.21 0.51 0.66
C 1.66 -0.85 -2.45
O -1.53 0.17 0.87
H 0.45 0.02 1.38
H 1.75 -1.94 -2.55
H -1.79 0.18 4.22
H 2.66 -0.45 -2.64
N 0.03 0.03 -4.29
H -0.53 0.58 -1.50
C -1.97 0.06 2.16
H 1.87 -0.87 -0.27
C 1.22 -0.50 -1.06
C -1.30 0.34 3.28
C 0.76 -0.36 -3.48
C 0.14 0.20 -0.75

Harmonic vibrations (cm^-1): 34, 60, 82, 101, 150, 179, 198, 280, 294, 311, 354, 408, 458, 601, 631, 698, 707, 802, 859, 883, 958, 971, 985, 993, 1035, 1061, 1176, 1193, 1238, 1244, 1292, 1334, 1358, 1363, 1402, 1447, 1472, 1682, 1730, 2305, 3052, 3089, 3099, 3163, 3182, 3183, 3227, 3277
Zero-point energy: 85.2 kcal/mol
Entropy at 298.15 K (vibrations below 60 cm^-1 counted as 60): 446.1 J/(mol K)
Rotational constants (GHz): 1.462, 0.471, 0.404

## C=CO[C@H](Br)/C=C\CN, C6H10BrNO

19
C=CO[C@H](Br)/C=C\CN C6H10BrNO
H -0.64 1.14 -2.40
H -1.22 -0.40 3.21
H -1.53 -1.68 2.06
Br 0.89 2.21 -0.11
C -1.08 -0.69 2.16
C 1.13 -0.00 -2.65
H 1.83 -0.46 -3.33
C 0.40 -0.82 1.94
H -0.34 0.09 -0.57
H -2.75 0.20 1.40
H -1.43 1.16 1.37
C 1.16 -0.43 0.91
C 0.05 0.65 -3.06
H -0.13 0.71 -4.13
H 2.23 -0.60 0.96
C 0.71 0.22 -0.35
N -1.75 0.21 1.22
O 1.54 -0.21 -1.36
H 0.92 -1.31 2.76

Harmonic vibrations (cm^-1): 48, 78, 88, 134, 154, 187, 244, 304, 316, 358, 384, 448, 588, 612, 706, 723, 766, 858, 870, 882, 965, 984, 996, 1015, 1053, 1091, 1148, 1191, 1211, 1253, 1289, 1336, 1342, 1362, 1438, 1445, 1456, 1505, 1661, 1683, 1720, 2978, 3044, 3152, 3170, 3181, 3184, 3224, 3276, 3494, 3587
Zero-point energy: 97.5 kcal/mol
Entropy at 298.15 K (vibrations below 60 cm^-1 counted as 60): 428.8 J/(mol K)
Rotational constants (GHz): 1.357, 0.816, 0.668

## C=CO[C@H](Br)/C=C/Cl, C5H6BrClO

14
C=CO[C@H](Br)/C=C/Cl C5H6BrClO
C 0.22 0.68 -1.65
C 1.51 0.45 -1.91
Br -1.96 -0.96 -0.96
H -0.40 1.23 -2.33
H 2.16 -0.10 -1.26
Cl 2.25 1.02 -3.35
H -0.92 1.00 0.15
H -1.10 -0.66 3.35
C -0.43 0.19 -0.40
H 0.96 -1.19 2.20
C 0.13 -0.72 1.69
O 0.46 -0.50 0.38
C -1.02 -0.43 2.30
H -1.87 -0.00 1.80

Harmonic vibrations (cm^-1): 60, 109, 124, 154, 166, 246, 280, 308, 362, 557, 639, 662, 706, 821, 861, 862, 956, 982, 982, 996, 1137, 1195, 1250, 1259, 1314, 1364, 1394, 1448, 1678, 1688, 3091, 3182, 3208, 3227, 3243, 3277
Zero-point energy: 62.6 kcal/mol
Entropy at 298.15 K (vibrations below 60 cm^-1 counted as 60): 406.3 J/(mol K)
Rotational constants (GHz): 1.728, 0.582, 0.451

## C=CO[C@H](Br)/C=C/F, C5H6BrFO

14
C=CO[C@H](Br)/C=C/F C5H6BrFO
H 2.07 -1.11 2.68
H 1.40 -1.85 1.12
C -1.19 0.11 -1.37
H -1.35 2.09 -0.57
C -1.67 1.34 -1.27
H 1.19 1.07 2.12
F -2.66 1.75 -2.08
C 1.04 0.22 1.48
O 0.30 0.59 0.39
H -1.58 -0.58 -2.11
C 1.51 -0.99 1.76
Br 1.40 -0.96 -1.66
C -0.10 -0.39 -0.49
H -0.37 -1.31 0.03

Harmonic vibrations (cm^-1): 69, 114, 137, 167, 186, 260, 312, 329, 411, 578, 656, 702, 711, 844, 862, 938, 951, 982, 999, 1138, 1180, 1199, 1256, 1284, 1338, 1364, 1398, 1448, 1685, 1730, 3095, 3183, 3218, 3227, 3250, 3278
Zero-point energy: 63.6 kcal/mol
Entropy at 298.15 K (vibrations below 60 cm^-1 counted as 60): 394.9 J/(mol K)
Rotational constants (GHz): 1.735, 0.890, 0.617